Bond dissociation enthalpies of NCCC(N)CC=O (computed, isolated molecules, 298.15 K, from a machine-learned potential, ±1.9 kJ/mol)

bond,radicals formed,bond dissociation enthalpy (kJ/mol)
N-H,[NH]CCC(N)CC=O + [H],420.1
C-H,NC[CH]C(N)CC=O + [H],418.2
N-H,[NH]C(CC=O)CCN + [H],418.2
C-H,NCCC(N)[CH]C=O + [H],383.8
C-H,N[CH]CC(N)CC=O + [H],380.6
C-H,NCC[C](N)CC=O + [H],376.7
C-H,NCCC(N)C[C]=O + [H],371.0
C-N,NCC[CH]CC=O + [NH2],358.2
C-N,[NH2] + [CH2]CC(N)CC=O,353.5
C-C,[CH2]C(N)CCN + [CH]=O,352.0
C-C,[CH2]CN + N[CH]CC=O,343.4
C-C,[CH2]N + [CH2]C(N)CC=O,342.7
C-C,N[CH]CCN + [CH2]C=O,320.3